## Calculated conformers (gas phase, atoms numbered as in the SMILES, hydrogens last, from a machine-learned potential, ±0.4 kJ/mol)

### O=C(Nc1ccccc1)[C@@]12CC[C@@H]3NCCC[C@H]3C[C@H]1CCCO2

conformer  shape                                                                                    relative energy (kJ/mol)
1          O1-C2-N3-C4 -1°; C2-N3-C4-C5 1°; O1-C2-C10-C11 -93°; hydrogen bond N3-H···O24 2.07 Å     0.00
2          O1-C2-N3-C4 1°; C2-N3-C4-C5 179°; O1-C2-C10-C11 -105°                                    4.66
3          O1-C2-N3-C4 -2°; C2-N3-C4-C5 -177°; O1-C2-C10-C11 -93°; hydrogen bond N3-H···O24 2.07 Å  5.84
4          O1-C2-N3-C4 -2°; C2-N3-C4-C5 -176°; O1-C2-C10-C11 -103°                                  9.42

### CCO[C@@]12[C@@H](CO)CN[C@@H]1CSC[C@@H]2CC

conformer  shape                                                                                                                                                                                                           relative energy (kJ/mol)
1          C1-C2-O3-C4 164°; C2-O3-C4-C5 176°; C4-C5-C6-O7 71°; C5-C6-O7-H25 -57°; C13-C14-C15-C16 71°; O3 on C4 equatorial; C5 on C4 axial; N9 on C10 equatorial; C15 on C14 equatorial; hydrogen bond O7-H···O3 1.92 Å   0.00
2          C1-C2-O3-C4 158°; C2-O3-C4-C5 179°; C4-C5-C6-O7 71°; C5-C6-O7-H25 -56°; C13-C14-C15-C16 163°; hydrogen bond O7-H···O3 1.92 Å                                                                                    7.03
3          C1-C2-O3-C4 -67°; C2-O3-C4-C5 -146°; C4-C5-C6-O7 70°; C5-C6-O7-H25 -55°; C13-C14-C15-C16 72°; O3 on C4 equatorial; C5 on C4 axial; N9 on C10 equatorial; C15 on C14 equatorial; hydrogen bond O7-H···O3 1.91 Å  16.36
4          C1-C2-O3-C4 -178°; C2-O3-C4-C5 -82°; C4-C5-C6-O7 57°; C5-C6-O7-H25 -51°; C13-C14-C15-C16 78°; O3 on C4 equatorial; C5 on C4 axial; N9 on C10 equatorial; C15 on C14 equatorial; hydrogen bond O7-H···O3 1.94 Å  21.89
5          C1-C2-O3-C4 171°; C2-O3-C4-C5 -179°; C4-C5-C6-O7 75°; C5-C6-O7-H25 -50°; C13-C14-C15-C16 56°; hydrogen bond O7-H···O3 1.96 Å                                                                                    27.83

### CCO[C@@]12[C@@H](CO)CN[C@H]1CSC[C@@H]2CC

conformer  shape                                                                                                                                                                         relative energy (kJ/mol)
1          C1-C2-O3-C4 -157°; C2-O3-C4-C5 85°; C4-C5-C6-O7 -172°; C5-C6-O7-H25 -66°; C13-C14-C15-C16 59°; O3 on C4 axial; C5 on C4 equatorial; N9 on C10 equatorial; C15 on C14 axial    0.00
2          C1-C2-O3-C4 -158°; C2-O3-C4-C5 86°; C4-C5-C6-O7 -174°; C5-C6-O7-H25 -175°; C13-C14-C15-C16 -68°; O3 on C4 axial; C5 on C4 equatorial; N9 on C10 equatorial; C15 on C14 axial  14.87
3          C1-C2-O3-C4 -166°; C2-O3-C4-C5 99°; C4-C5-C6-O7 -179°; C5-C6-O7-H25 -175°; C13-C14-C15-C16 58°                                                                                16.26
4          C1-C2-O3-C4 155°; C2-O3-C4-C5 167°; C4-C5-C6-O7 62°; C5-C6-O7-H25 -39°; C13-C14-C15-C16 150°; hydrogen bond O7-H···O3 1.87 Å                                                  19.07
5          C1-C2-O3-C4 -179°; C2-O3-C4-C5 113°; C4-C5-C6-O7 72°; C5-C6-O7-H25 -33°; C13-C14-C15-C16 57°; hydrogen bond O7-H···O3 1.99 Å                                                  19.10

### CCO[C@@]12[C@H](CC)CSC[C@@H]1NC[C@@H]2CO

conformer  shape                                                                                                                              relative energy (kJ/mol)
1          C1-C2-O3-C4 -168°; C2-O3-C4-C5 -55°; C4-C5-C6-C7 154°; C13-C14-C15-O16 169°; C14-C15-O16-H39 18°; hydrogen bond O16-H···O3 2.21 Å  0.00
2          C1-C2-O3-C4 -168°; C2-O3-C4-C5 -54°; C4-C5-C6-C7 153°; C13-C14-C15-O16 -48°; C14-C15-O16-H39 171°                                  1.97
3          C1-C2-O3-C4 158°; C2-O3-C4-C5 175°; C4-C5-C6-C7 148°; C13-C14-C15-O16 64°; C14-C15-O16-H39 179°                                    4.03
4          C1-C2-O3-C4 164°; C2-O3-C4-C5 169°; C4-C5-C6-C7 141°; C13-C14-C15-O16 166°; C14-C15-O16-H39 -180°                                  7.76

### CC[C@@H](N)C(=O)OCC(N)=O

conformer  shape                                                                                                                        relative energy (kJ/mol)
1          C1-C2-C3-N4 68°; C2-C3-N4-H18 -166°; C2-C3-C5-O6 12°; C3-C5-O7-C8 164°; C5-O7-C8-C9 -86°                                     0.00
2          C1-C2-C3-N4 -63°; C2-C3-N4-H18 74°; C2-C3-C5-O6 -112°; C3-C5-O7-C8 -178°; C5-O7-C8-C9 179°                                   0.12
3          C1-C2-C3-N4 65°; C2-C3-N4-H18 -171°; C2-C3-C5-O6 -98°; C3-C5-O7-C8 -173°; C5-O7-C8-C9 -88°; hydrogen bond N10-H···O6 2.07 Å  0.79
4          C1-C2-C3-N4 -61°; C2-C3-N4-H18 76°; C2-C3-C5-O6 -109°; C3-C5-O7-C8 -179°; C5-O7-C8-C9 93°                                    1.02
5          C1-C2-C3-N4 177°; C2-C3-N4-H18 -174°; C2-C3-C5-O6 -84°; C3-C5-O7-C8 -176°; C5-O7-C8-C9 161°                                  1.20

### O=C[C@@H](CS)c1ccc(F)cc1

conformer  shape                                                                     relative energy (kJ/mol)
1          O1-C2-C3-C4 -12°; C2-C3-C4-S5 -68°; C3-C4-S5-H17 71°; C2-C3-C6-C7 125°    0.00
2          O1-C2-C3-C4 8°; C2-C3-C4-S5 67°; C3-C4-S5-H17 -74°; C2-C3-C6-C7 -43°      4.71
3          O1-C2-C3-C4 -20°; C2-C3-C4-S5 -68°; C3-C4-S5-H17 -78°; C2-C3-C6-C7 125°   5.55
4          O1-C2-C3-C4 104°; C2-C3-C4-S5 -176°; C3-C4-S5-H17 -62°; C2-C3-C6-C7 111°  8.10
5          O1-C2-C3-C4 136°; C2-C3-C4-S5 -57°; C3-C4-S5-H17 -58°; C2-C3-C6-C7 96°    10.51